Deprotonation enthalpies (calculated, gas phase, 298.15 K, ±2 kJ/mol):

**CC(C)(C)c1cc2ccc(O)cc2o1**

ion formed: atom, deprotonation enthalpy (kJ/mol)
CC(C)(C)c1cc2ccc([O-])cc2o1: O, 1451

**CC(C)(C)c1cc2ccc(S)cc2o1**

CC(C)(C)c1cc2ccc([S-])cc2o1: S, 1418